**Calculated vibrations (isolated molecules, harmonic)**

[SiH3]CCCCc1ccccc1, C10H16Si

Frequencies (harmonic, cm-1): 27, 37, 60, 98, 121, 146, 181, 246, 281, 356, 411, 412, 498, 518, 572, 621, 629, 710, 730, 754, 766, 780, 840, 858, 879, 927, 949, 966, 969, 986, 988, 1004, 1019, 1027, 1050, 1052, 1077, 1097, 1137, 1172, 1186, 1198, 1233, 1245, 1287, 1326, 1342, 1343, 1359, 1376, 1401, 1457, 1486, 1488, 1496, 1505, 1533, 1632, 1654, 2240, 2244, 2246, 3010, 3020, 3025, 3033, 3049, 3065, 3077, 3083, 3166, 3170, 3185, 3194, 3207
Zero-point energy: 143.7 kcal/mol
Entropy at 298.15 K (vibrations below 60 cm^-1 counted as 60): 460.5 J/(mol K)
Rotational constants (GHz): 1.617, 0.411, 0.375

CC(C)(c1ccccc1C#Cc1nnc[nH]1)S(C)(=O)=O, C14H15N3O2S

Frequencies (harmonic, cm-1): 30, 42, 63, 74, 80, 97, 137, 153, 193, 198, 210, 226, 237, 264, 278, 318, 326, 328, 353, 360, 378, 425, 432, 470, 494, 517, 534, 552, 562, 596, 628, 645, 651, 712, 736, 742, 760, 771, 790, 842, 848, 893, 937, 967, 970, 974, 976, 978, 1007, 1029, 1033, 1047, 1069, 1105, 1129, 1135, 1159, 1183, 1191, 1199, 1207, 1254, 1263, 1302, 1311, 1348, 1350, 1389, 1404, 1423, 1428, 1457, 1458, 1474, 1488, 1498, 1505, 1508, 1517, 1528, 1575, 1608, 1642, 2290, 3051, 3053, 3064, 3123, 3128, 3160, 3168, 3182, 3186, 3191, 3200, 3213, 3231, 3280, 3568
Zero-point energy: 171.6 kcal/mol
Entropy at 298.15 K (vibrations below 60 cm^-1 counted as 60): 579.2 J/(mol K)
Rotational constants (GHz): 0.484, 0.238, 0.181